Relaxed molecules, calculated positions (Å). Atoms in the order of the SMILES, hydrogens last

# CC(=O)/C=C/C=N/N(C)C

{"atoms": ["C", "C", "O", "C", "C", "C", "N", "N", "C", "C", "H", "H", "H", "H", "H", "H", "H", "H", "H", "H", "H", "H"],
 "positions": [[0.146, 1.062, -3.889], [0.877, 1.934, -2.898], [1.446, 2.951, -3.254], [0.893, 1.545, -1.477], [0.285, 0.451, -0.985], [0.306, 0.094, 0.413], [-0.303, -0.988, 0.775], [-0.252, -1.4, 2.057], [0.164, -0.473, 3.087], [-1.364, -2.263, 2.398], [0.527, 0.042, -3.863], [-0.917, 1.025, -3.648], [0.279, 1.478, -4.883], [1.439, 2.219, -0.828], [-0.26, -0.224, -1.633], [0.843, 0.742, 1.102], [0.065, -0.967, 4.048], [1.207, -0.192, 2.952], [-0.448, 0.437, 3.083], [-2.273, -1.692, 2.615], [-1.104, -2.858, 3.27], [-1.555, -2.919, 1.554]]}

# COc1ccc(/C=C\C=N\N(C)C)cc1

{"atoms": ["C", "O", "C", "C", "C", "C", "C", "C", "C", "N", "N", "C", "C", "C", "C", "H", "H", "H", "H", "H", "H", "H", "H", "H", "H", "H", "H", "H", "H", "H", "H"],
 "positions": [[-1.625, 5.214, 0.148], [-1.291, 4.079, 0.921], [-1.39, 2.868, 0.311], [-1.811, 2.681, -1.003], [-1.871, 1.391, -1.525], [-1.505, 0.275, -0.774], [-1.579, -1.066, -1.371], [-0.705, -2.078, -1.205], [0.544, -2.013, -0.477], [1.248, -3.091, -0.373], [2.479, -3.041, 0.204], [2.834, -4.327, 0.774], [2.815, -1.904, 1.032], [-1.112, 0.488, 0.555], [-1.052, 1.761, 1.091], [-0.979, 5.299, -0.727], [-2.668, 5.18, -0.174], [-1.473, 6.073, 0.794], [-2.091, 3.516, -1.624], [-2.2, 1.255, -2.547], [-2.423, -1.24, -2.03], [-0.906, -3.026, -1.686], [0.875, -1.054, -0.093], [2.569, -5.101, 0.062], [2.306, -4.518, 1.716], [3.906, -4.353, 0.958], [3.793, -2.083, 1.472], [2.871, -0.995, 0.436], [2.082, -1.753, 1.836], [-0.879, -0.361, 1.183], [-0.758, 1.923, 2.119]]}